Effects of one substituent (calculated, isolated molecules, 298.15 K, ±0.6 kcal/mol)

Bond dissociation enthalpy:

{"substituent": "hydroxymethyl", "molecule": "C=CCOc1cccc(CO)c1", "product": "C=C[CH]Oc1cccc(CO)c1 + [H]", "bond_dissociation_enthalpy_kcal_per_mol": 82.0}
{"substituent": "isopropyl", "molecule": "C=CCOc1cccc(C(C)C)c1", "product": "C=C[CH]Oc1cccc(C(C)C)c1 + [H]", "bond_dissociation_enthalpy_kcal_per_mol": 81.7}
{"substituent": "fluoro", "molecule": "C=CCOc1cccc(F)c1", "product": "C=C[CH]Oc1cccc(F)c1 + [H]", "bond_dissociation_enthalpy_kcal_per_mol": 82.2}
{"substituent": "trifluoromethyl", "molecule": "C=CCOc1cccc(C(F)(F)F)c1", "product": "C=C[CH]Oc1cccc(C(F)(F)F)c1 + [H]", "bond_dissociation_enthalpy_kcal_per_mol": 82.4}
{"substituent": "cyano", "molecule": "C=CCOc1cccc(C#N)c1", "product": "C=C[CH]Oc1cccc(C#N)c1 + [H]", "bond_dissociation_enthalpy_kcal_per_mol": 82.6}
{"substituent": "acetamido", "molecule": "C=CCOc1cccc(NC(C)=O)c1", "product": "C=C[CH]Oc1cccc(NC(C)=O)c1 + [H]", "bond_dissociation_enthalpy_kcal_per_mol": 82.2}
{"substituent": "dimethylamino", "molecule": "C=CCOc1cccc(N(C)C)c1", "product": "C=C[CH]Oc1cccc(N(C)C)c1 + [H]", "bond_dissociation_enthalpy_kcal_per_mol": 81.5}
{"substituent": "chloro", "molecule": "C=CCOc1cccc(Cl)c1", "product": "C=C[CH]Oc1cccc(Cl)c1 + [H]", "bond_dissociation_enthalpy_kcal_per_mol": 82.2}
{"substituent": "nitro", "molecule": "C=CCOc1cccc([N+](=O)[O-])c1", "product": "C=C[CH]Oc1cccc([N+](=O)[O-])c1 + [H]", "bond_dissociation_enthalpy_kcal_per_mol": 82.7}
{"substituent": "acetyl", "molecule": "C=CCOc1cccc(C(C)=O)c1", "product": "C=C[CH]Oc1cccc(C(C)=O)c1 + [H]", "bond_dissociation_enthalpy_kcal_per_mol": 82.4}
{"substituent": "tert-butyl", "molecule": "C=CCOc1cccc(C(C)(C)C)c1", "product": "C=C[CH]Oc1cccc(C(C)(C)C)c1 + [H]", "bond_dissociation_enthalpy_kcal_per_mol": 81.7}
{"substituent": "methoxycarbonyl", "molecule": "C=CCOc1cccc(C(=O)OC)c1", "product": "C=C[CH]Oc1cccc(C(=O)OC)c1 + [H]", "bond_dissociation_enthalpy_kcal_per_mol": 82.3}

Proton affinity:

{"substituent": "4-methylphenyl", "molecule": "Cc1ccc(-c2cc(CO)no2)cc1", "product": "Cc1ccc(-c2cc(CO)[nH+]o2)cc1", "proton_affinity_kcal_per_mol": 219.7}
{"substituent": "trifluoromethoxy", "molecule": "OCc1cc(OC(F)(F)F)on1", "product": "OCc1cc(OC(F)(F)F)o[nH+]1", "proton_affinity_kcal_per_mol": 206.8}
{"substituent": "ethyl", "molecule": "CCc1cc(CO)no1", "product": "CCc1cc(CO)[nH+]o1", "proton_affinity_kcal_per_mol": 216.4}
{"substituent": "methylthio", "molecule": "CSc1cc(CO)no1", "product": "CSc1cc(CO)[nH+]o1", "proton_affinity_kcal_per_mol": 216.3}
{"substituent": "vinyl", "molecule": "C=Cc1cc(CO)no1", "product": "C=Cc1cc(CO)[nH+]o1", "proton_affinity_kcal_per_mol": 214.7}
{"substituent": "cyclopropyl", "molecule": "OCc1cc(C2CC2)on1", "product": "OCc1cc(C2CC2)o[nH+]1", "proton_affinity_kcal_per_mol": 218.0}
{"substituent": "carboxy", "molecule": "O=C(O)c1cc(CO)no1", "product": "O=C(O)c1cc(CO)[nH+]o1", "proton_affinity_kcal_per_mol": 206.3}
{"substituent": "methoxycarbonyl", "molecule": "COC(=O)c1cc(CO)no1", "product": "COC(=O)c1cc(CO)[nH+]o1", "proton_affinity_kcal_per_mol": 208.9}
{"substituent": "allyl", "molecule": "C=CCc1cc(CO)no1", "product": "C=CCc1cc(CO)[nH+]o1", "proton_affinity_kcal_per_mol": 216.3}
{"substituent": "benzyl", "molecule": "OCc1cc(Cc2ccccc2)on1", "product": "OCc1cc(Cc2ccccc2)o[nH+]1", "proton_affinity_kcal_per_mol": 217.9}
{"substituent": "tert-butyl", "molecule": "CC(C)(C)c1cc(CO)no1", "product": "CC(C)(C)c1cc(CO)[nH+]o1", "proton_affinity_kcal_per_mol": 218.9}
{"substituent": "chloro", "molecule": "OCc1cc(Cl)on1", "product": "OCc1cc(Cl)o[nH+]1", "proton_affinity_kcal_per_mol": 207.2}

{"substituent": "methylthio", "molecule": "CSCOC(=O)c1cccc(N(C)C)c1", "product": "CSCOC(=[OH+])c1cccc(N(C)C)c1", "proton_affinity_kcal_per_mol": 210.3}
{"substituent": "methoxy", "molecule": "COCOC(=O)c1cccc(N(C)C)c1", "product": "COCOC(=[OH+])c1cccc(N(C)C)c1", "proton_affinity_kcal_per_mol": 213.5}
{"substituent": "isopropyl", "molecule": "CC(C)COC(=O)c1cccc(N(C)C)c1", "product": "CC(C)COC(=[OH+])c1cccc(N(C)C)c1", "proton_affinity_kcal_per_mol": 211.9}
{"substituent": "acetyl", "molecule": "CC(=O)COC(=O)c1cccc(N(C)C)c1", "product": "CC(=O)COC(=[OH+])c1cccc(N(C)C)c1", "proton_affinity_kcal_per_mol": 213.3}
{"substituent": "methyl", "molecule": "CCOC(=O)c1cccc(N(C)C)c1", "product": "CCOC(=[OH+])c1cccc(N(C)C)c1", "proton_affinity_kcal_per_mol": 210.8}
{"substituent": "carboxy", "molecule": "CN(C)c1cccc(C(=O)OCC(=O)O)c1", "product": "CN(C)c1cccc(C(=[OH+])OCC(=O)O)c1", "proton_affinity_kcal_per_mol": 210.3}
{"substituent": "nitro", "molecule": "CN(C)c1cccc(C(=O)OC[N+](=O)[O-])c1", "product": "CN(C)c1cccc(C(=[OH+])OC[N+](=O)[O-])c1", "proton_affinity_kcal_per_mol": 199.3}
{"substituent": "chloro", "molecule": "CN(C)c1cccc(C(=O)OCCl)c1", "product": "CN(C)c1cccc(C(=[OH+])OCCl)c1", "proton_affinity_kcal_per_mol": 203.6}
{"substituent": "formyl", "molecule": "CN(C)c1cccc(C(=O)OCC=O)c1", "product": "CN(C)c1cccc(C(=[OH+])OCC=O)c1", "proton_affinity_kcal_per_mol": 207.7}
{"substituent": "bromo", "molecule": "CN(C)c1cccc(C(=O)OCBr)c1", "product": "CN(C)c1cccc(C(=[OH+])OCBr)c1", "proton_affinity_kcal_per_mol": 203.7}
{"substituent": "methylsulfonyl", "molecule": "CN(C)c1cccc(C(=O)OCS(C)(=O)=O)c1", "product": "CN(C)c1cccc(C(=[OH+])OCS(C)(=O)=O)c1", "proton_affinity_kcal_per_mol": 208.4}
{"substituent": "carbamoyl", "molecule": "CN(C)c1cccc(C(=O)OCC(N)=O)c1", "product": "CN(C)c1cccc(C(=[OH+])OCC(N)=O)c1", "proton_affinity_kcal_per_mol": 218.4}